Geometry, calculated (gas phase, Å, at the energy minimum)

43
C17H25N
C 5.2284 -0.2243 -1.1391
C 0.3790 -0.0436 0.2214
H 1.7707 3.0543 -0.6029
H 1.4771 -1.7458 -0.5202
H -1.9038 -0.1883 -1.4483
N 4.4457 -0.0985 -2.2116
C -1.8621 0.6965 -0.8084
H 2.5604 0.3696 -2.8827
C -3.2380 -0.1995 1.6249
H -0.2595 -3.4488 0.0052
H 0.2217 -2.5531 1.4354
C -1.7382 -2.0433 0.7207
C -0.2952 -2.4646 0.4748
H -3.2399 2.0923 0.0678
H -2.2846 -2.0678 -0.2252
H -0.0072 -1.4237 -1.3897
H -3.2072 0.7033 2.2429
C -1.0752 0.3942 0.4701
C 3.4718 0.4038 0.3550
H 1.4368 2.4018 1.0006
C 1.1880 0.9683 -0.6117
C 4.7883 0.0144 0.1581
H 0.8558 -0.1006 1.2101
H 3.1044 0.5959 1.3549
H -3.8300 1.3514 -1.4104
H 0.1056 2.7877 -0.0880
H 0.7692 0.9831 -1.6224
C 2.6293 0.5404 -0.7466
C 3.1814 0.2754 -1.9984
H -4.1547 -0.7995 -0.2357
H -1.2695 -0.6990 2.2942
C -4.0191 0.1119 0.3519
C 1.1167 2.3868 -0.0428
H -5.0179 0.4693 0.6068
H -1.3546 1.4712 -1.3861
H -2.2359 -2.7531 1.3856
C -3.2839 1.1498 -0.4875
H -1.0524 1.3213 1.0539
H 5.4664 -0.1036 0.9912
C 0.4369 -1.4446 -0.3894
C -1.8038 -0.6468 1.3378
H 6.2502 -0.5283 -1.3260
H -3.7513 -0.9661 2.2099

Structure: C[C@@H](c1cccnc1)[C@@H]1CCC[C@@H]2CCCC[C@@H]21